Distorted molecules, calculated positions (bohr) and forces (hartree/bohr, ±0.00018). Atoms in the order of the SMILES, hydrogens last

C[S@](=O)c1cccc(C(=O)O)c1:

Energy above the relaxed shape: 0.2715 hartree

20
positions, forces
C -5.509 -1.959 -1.126 -0.1183 0.0721 -0.2724
S -4.947 1.039 -0.645 -0.0243 0.0950 0.0814
O -5.506 2.806 -2.677 -0.0117 -0.0047 -0.0326
C -1.789 1.041 -0.311 0.1326 0.0432 -0.0627
C -0.122 2.392 -2.480 -0.0888 -0.0266 0.0084
C 2.438 2.440 -2.758 -0.1001 -0.1981 0.2828
C 3.726 1.177 -0.444 -0.1411 0.0269 -0.0612
C 2.122 0.062 1.430 0.2464 0.0061 0.0065
C 3.772 -1.312 3.698 -0.0257 0.0867 -0.1517
O 2.658 -2.471 5.052 -0.0997 -0.1026 0.1506
O 6.127 -1.363 3.358 0.1303 -0.0027 0.0371
C -0.234 0.201 1.676 -0.1904 -0.0019 -0.0305
H -7.514 -2.401 -1.716 0.0192 0.0083 0.0241
H -4.708 -2.976 -0.078 0.1120 -0.1545 0.1650
H -4.541 -2.213 -3.172 -0.0147 -0.0065 0.0380
H -1.327 3.196 -4.004 0.0094 -0.0029 0.0154
H 3.043 3.480 -3.881 0.1172 0.1598 -0.1881
H 5.578 1.217 -0.533 0.0902 -0.0077 0.0127
H 7.175 -2.089 4.951 -0.0480 0.0217 -0.0574
H -1.405 -0.742 2.982 0.0057 -0.0117 0.0346

Bond to hydrogen, length, relaxed length, force on H away from its neighbour:
C1–H13 2.136 2.054 -0.0264
C1–H14 1.666 2.057 0.2520
C1–H15 2.278 2.056 -0.0397
C5–H16 2.103 2.043 -0.0177
C6–H17 1.646 2.042 0.2724
C7–H18 1.855 2.038 0.0893
O11–H19 2.040 1.824 -0.0772
C12–H20 1.992 2.044 0.0249

O=C/C=C\[C@H]([SiH3])C=O:

Energy above the relaxed shape: 0.3126 hartree

16
positions, forces
O -2.364 2.266 -3.758 -0.0659 -0.1399 0.0261
C -3.464 -0.331 -3.405 0.1347 0.1397 0.0370
C -2.406 -2.170 -1.355 -0.1737 -0.0439 -0.1895
C -1.123 -1.909 0.548 0.0879 0.0852 0.0678
C 0.426 0.295 0.980 -0.1006 0.1419 0.0887
Si 3.179 0.859 -0.641 0.1066 0.0395 0.0384
C 0.837 1.166 3.974 -0.0601 -0.3850 -0.0451
O 0.920 -0.980 5.676 -0.0093 0.1296 -0.0934
H -4.288 -0.860 -5.102 -0.0278 -0.0187 -0.0211
H -3.482 -4.008 -1.884 0.0261 0.0239 0.0195
H -0.406 -3.143 1.710 0.0152 -0.0895 0.0616
H -1.162 2.519 0.356 0.0468 -0.0601 0.0076
H 2.932 1.028 -3.154 -0.0072 0.0002 -0.0636
H 4.907 3.245 0.314 -0.0328 -0.0197 -0.0099
H 5.134 -0.917 0.246 -0.0036 -0.0129 -0.0065
H 1.341 2.626 4.647 0.0637 0.2098 0.0824

Bond to hydrogen, length, relaxed length, force on H away from its neighbour:
C2–H9 1.959 2.083 0.0350
C3–H10 2.195 2.045 -0.0375
C4–H11 1.840 2.049 0.1048
C5–H12 2.803 2.061 -0.0759
Si6–H13 2.531 2.776 0.0639
Si6–H14 3.097 2.789 -0.0365
Si6–H15 2.786 2.785 0.0036
C7–H16 1.685 2.087 0.2338

CC(=O)NCC(=N)[SiH3]:

Energy above the relaxed shape: 0.0168 hartree

18
positions, forces
C 3.231 5.333 0.137 0.0100 0.0711 -0.0061
C 1.119 3.871 -0.933 0.0234 -0.0654 0.0381
O -0.271 4.555 -2.546 -0.0325 0.0231 -0.0365
N 0.933 1.427 0.063 -0.0106 0.0243 -0.0179
C -1.057 -0.281 -0.786 0.0343 0.0271 0.0421
C -0.812 -2.690 0.600 -0.0252 -0.0302 -0.0039
N 0.906 -3.034 2.233 0.0163 0.0061 0.0110
Si -3.214 -5.272 -0.186 0.0238 0.0004 -0.0099
H 4.571 6.017 -1.404 -0.0179 -0.0141 0.0183
H 2.373 7.221 0.883 0.0153 -0.0334 -0.0094
H 4.288 4.452 1.634 0.0014 -0.0053 0.0035
H 2.077 0.786 1.417 0.0044 -0.0021 0.0055
H -2.839 0.616 -0.526 -0.0200 0.0033 0.0059
H -0.882 -0.565 -2.707 0.0038 -0.0102 -0.0458
H 0.900 -4.780 3.060 -0.0042 0.0032 -0.0052
H -2.974 -5.933 -2.918 -0.0020 0.0004 0.0060
H -2.551 -7.426 1.426 -0.0008 -0.0031 0.0012
H -5.678 -4.325 0.340 -0.0194 0.0048 0.0033

Bond to hydrogen, length, relaxed length, force on H away from its neighbour:
C1–H9 2.154 2.056 -0.0287
C1–H10 2.204 2.055 -0.0378
C1–H11 2.033 2.054 0.0056
N4–H12 1.885 1.901 0.0073
C5–H13 2.012 2.068 0.0199
C5–H14 1.950 2.068 0.0470
N7–H15 1.932 1.925 -0.0051
Si8–H16 2.821 2.786 -0.0061
Si8–H17 2.771 2.786 0.0029
Si8–H18 2.692 2.787 0.0201

CC(=O)[C@H]1CCC[C@@H]1C(=O)OO:

Energy above the relaxed shape: 0.0731 hartree

24
positions, forces
C -0.679 3.057 4.858 -0.0892 0.0257 0.0018
C -0.694 2.797 2.026 0.0347 -0.1014 0.0602
O -0.658 4.519 0.710 -0.0075 0.0910 -0.0729
C -0.302 0.000 1.088 0.0183 0.0157 0.0571
C -2.935 -1.224 0.993 0.0101 0.0513 -0.0304
C -3.545 -0.990 -1.867 0.0055 -0.0401 -0.0043
C -1.021 -1.692 -3.243 -0.0021 0.0407 0.0421
C 0.754 -0.087 -1.507 0.0494 0.0242 -0.0406
C 3.542 -1.013 -1.711 -0.0446 -0.0870 0.1420
O 4.444 -2.629 0.034 -0.0247 0.0743 -0.0914
O 4.584 -0.227 -3.676 0.0712 -0.0113 -0.0315
O 7.250 -1.455 -3.726 -0.0165 0.0019 0.0017
H -1.418 5.039 5.276 0.0060 -0.0267 -0.0035
H -2.038 1.641 5.715 0.0201 0.0153 -0.0054
H 1.063 2.996 5.701 0.0465 -0.0118 0.0144
H 1.060 -0.790 2.659 -0.0277 0.0054 -0.0349
H -2.703 -3.042 1.638 -0.0083 -0.0448 0.0111
H -4.212 -0.092 2.135 -0.0066 -0.0084 0.0029
H -4.977 -2.335 -2.439 -0.0082 -0.0010 0.0007
H -4.189 0.861 -2.407 0.0017 0.0097 0.0011
H -0.902 -1.049 -5.176 -0.0007 -0.0068 -0.0045
H -0.426 -3.596 -2.881 -0.0071 -0.0149 -0.0085
H 0.939 1.917 -2.239 -0.0125 -0.0190 0.0049
H 7.095 -2.663 -2.246 -0.0078 0.0181 -0.0120

Bond to hydrogen, length, relaxed length, force on H away from its neighbour:
C1–H13 2.156 2.051 -0.0273
C1–H14 2.142 2.060 -0.0250
C1–H15 1.936 2.062 0.0485
C4–H16 2.224 2.060 -0.0435
C5–H17 1.943 2.060 0.0446
C5–H18 2.053 2.059 0.0011
C6–H19 2.046 2.057 0.0062
C6–H20 2.033 2.063 0.0080
C7–H21 2.041 2.055 0.0021
C7–H22 2.027 2.066 0.0104
C8–H23 2.142 2.060 -0.0205
O12–H24 1.917 1.852 -0.0200

FC(F)(F)Oc1cccc(C(F)(F)F)c1:

Energy above the relaxed shape: 0.0466 hartree

19
positions, forces
F -3.338 -2.754 5.178 -0.0686 0.0616 0.0282
C -1.718 -4.143 4.162 0.0591 0.0076 -0.0047
F -2.834 -5.619 2.605 -0.0162 -0.0311 -0.0393
F -0.714 -5.415 5.956 0.0260 -0.0433 0.0348
O 0.243 -2.791 3.177 -0.0117 0.0032 -0.0215
C -0.266 -1.154 1.174 -0.0343 -0.0097 0.0124
C -2.769 -0.733 0.077 0.0647 0.0041 0.0093
C -2.946 0.931 -1.872 0.0352 0.0284 -0.0264
C -0.712 2.274 -2.850 -0.0672 -0.0643 0.0645
C 1.412 1.823 -1.551 0.0816 0.0348 -0.0366
C 3.830 3.290 -2.704 -0.0311 -0.0213 0.0469
F 5.810 3.038 -1.262 0.0328 -0.0219 0.0294
F 3.491 5.741 -2.694 -0.0222 0.0299 -0.0189
F 4.511 2.508 -4.935 -0.0065 -0.0054 -0.0294
C 1.798 0.153 0.437 0.0281 0.0079 -0.0032
H -4.346 -1.628 0.810 -0.0266 -0.0167 0.0108
H -4.712 1.321 -2.755 -0.0114 -0.0003 -0.0023
H -0.927 3.571 -4.239 -0.0011 0.0356 -0.0420
H 3.731 -0.068 1.324 -0.0309 0.0008 -0.0120

Bond to hydrogen, length, relaxed length, force on H away from its neighbour:
C7–H16 1.956 2.036 0.0331
C8–H17 2.013 2.040 0.0110
C9–H18 1.913 2.039 0.0548
C15–H19 2.138 2.039 -0.0330

Cc1ccc(CNC(=O)CN)cc1:

Energy above the relaxed shape: 0.2309 hartree

27
positions, forces
C 3.342 -2.459 7.113 -0.0315 0.0663 0.0324
C 2.365 -0.823 4.879 -0.0422 -0.0365 0.0663
C 3.557 -1.339 2.651 -0.0983 0.0956 0.0048
C 2.503 0.255 0.797 -0.0649 0.0228 0.0454
C 0.247 1.895 0.820 0.0479 -0.0873 0.1451
C -0.607 3.403 -1.148 -0.0704 0.0568 -0.0590
N -1.706 1.514 -3.186 -0.1720 0.1049 0.2470
C -0.507 0.877 -4.940 0.0579 -0.0718 -0.2214
O 1.506 1.607 -5.650 0.0809 0.0224 -0.0022
C -1.872 -0.638 -6.958 -0.0593 -0.1031 -0.0285
N -4.439 -1.716 -5.808 0.1374 -0.0166 0.1135
C -1.063 1.781 3.287 0.0178 0.0315 -0.0290
C 0.014 0.686 5.348 0.0757 -0.0589 -0.0015
H 3.865 -4.285 6.744 0.0065 -0.0469 -0.0218
H 1.972 -2.552 8.803 0.0228 0.0065 -0.0256
H 5.085 -1.519 7.646 0.0031 0.0010 0.0141
H 5.077 -2.454 2.769 0.0562 -0.0393 -0.0178
H 3.225 0.269 -0.858 0.0581 -0.0009 -0.1167
H 0.811 4.753 -1.877 -0.0050 -0.0187 -0.0098
H -2.336 4.954 -0.500 0.0435 -0.0533 -0.0171
H -3.707 1.013 -2.791 0.0633 0.0043 -0.0242
H -0.687 -2.537 -7.935 -0.0254 0.0633 0.0349
H -2.831 0.250 -8.570 0.0272 0.0195 0.0040
H -5.707 -2.237 -6.874 -0.0678 -0.0300 -0.0766
H -3.759 -3.429 -4.769 -0.0305 0.0489 -0.0287
H -2.620 3.020 3.610 -0.0162 0.0042 -0.0043
H -0.439 0.469 7.388 -0.0147 0.0151 -0.0232

Bond to hydrogen, length, relaxed length, force on H away from its neighbour:
C1–H14 1.935 2.060 0.0502
C1–H15 2.178 2.056 -0.0345
C1–H16 2.051 2.060 0.0068
C3–H17 1.889 2.047 0.0673
C4–H18 1.806 2.046 0.1302
C6–H19 2.089 2.056 -0.0121
C6–H20 2.411 2.059 -0.0701
N7–H21 2.100 1.906 -0.0659
C10–H22 2.442 2.060 -0.0755
C10–H23 2.075 2.059 -0.0073
N11–H24 1.737 1.906 0.1055
N11–H25 2.116 1.911 -0.0635
C12–H26 2.016 2.046 0.0144
C13–H27 2.101 2.045 -0.0209